**Computed reaction enthalpies from bond strengths (gas phase, 298.15 K, bond dissociation enthalpies in kJ/mol, ±2 kJ/mol)**

CN(C)CC(=O)N(C)C + S (hydrogen sulfide) → CN(C)CC(=O)S + CNC (dimethylamine)
Broken: C-N in CN(C)CC(=O)N(C)C 372.3, S-H in S (hydrogen sulfide) 380.5
Formed: C-S in CN(C)CC(=O)S 310.9, N-H in CNC (dimethylamine) 392.6
ΔH = 752.8 - 703.5 = 49.3 kJ/mol